A relaxed molecule, calculated positions (Å). Atoms in no particular order

16
C5H6FNO3
N 0.304 1.799 0.524
C -0.446 -1.277 -1.925
H 0.061 -0.503 -2.502
O 1.637 1.066 -1.207
H 0.687 -0.357 2.282
O -1.189 1.885 2.287
H 1.102 -1.294 0.097
F -1.189 -0.975 1.981
C 0.894 0.846 -0.286
C 0.339 -0.515 0.159
H 0.376 2.789 0.348
C -0.138 -0.219 1.578
H -1.384 -1.540 -2.403
O -0.782 -0.821 -0.621
H 0.195 -2.158 -1.865
C -0.468 1.273 1.553

Bonds of each atom but hydrogen, with their lengths:
N1: C9 1.383, H11 1.008, C16 1.390
C2: H3 1.090, H13 1.085, O14 1.422, H15 1.091
O4: C9 1.204
O6: C16 1.197
F8: C12 1.356
C9: N1 1.383, O4 1.204, C10 1.536
C10: H7 1.092, C9 1.536, C12 1.526, O14 1.400
C12: H5 1.093, F8 1.356, C10 1.526, C16 1.528
O14: C2 1.422, C10 1.400
C16: N1 1.390, O6 1.197, C12 1.528

Double bonds: O4=C9, O6=C16

SMILES: CO[C@H]1C(=O)NC(=O)[C@H]1F

Atoms in the order of the SMILES: C2, O14, C10, C9, O4, N1, C16, O6, C12, F8